Computed reaction enthalpies from bond strengths (isolated molecules, 298.15 K, bond dissociation enthalpies in kJ/mol, ±2 kJ/mol):

CS(=O)C(O)C(=O)CO + ClCl -> CS(=O)C(O)C(=O)C(O)Cl + Cl: ΔH -122 kJ/mol
  broken: C-H in CS(=O)C(O)C(=O)CO 342, Cl-Cl in ClCl 242
  formed: C-Cl in CS(=O)C(O)C(=O)C(O)Cl 275, H-Cl in Cl 431